Electron affinities of radicals (computed, gas phase, 298.15 K, ±1.9 kJ/mol)

radical: anion; electron affinity (kJ/mol)
- CC([O])C(O)B(O)O: CC([O-])C(O)B(O)O; 263.5
- CC(O)C(O)B([O])O: CC(O)C(O)B([O-])O; 309.0